# Heats of reaction (calculated, isolated molecules, 298.15 K, from a machine-learned potential, ±1 kcal/mol)

reaction: type, heat of reaction (kcal/mol), ΔG (kcal/mol)
O=C(O)C1CC1C=Cc1ccc(C(F)(F)F)cc1 + hydrogen bromide (Br) = O=C(O)C1CC1C(Br)Cc1ccc(C(F)(F)F)cc1: addition of hydrogen bromide to the C=C bond, -16.0, -4.2
O=C(O)C1CC1C=Cc1ccc(C(F)(F)F)cc1 + water (O) = O=C(O)C1CC1C(O)Cc1ccc(C(F)(F)F)cc1: addition of water to the C=C bond, -8.8, 2.6
O=C(O)C1CC1C=Cc1ccc(C(F)(F)F)cc1 + hydrogen ([H][H]) = O=C(O)C1CC1CCc1ccc(C(F)(F)F)cc1: hydrogenation of the C=C bond, -27.2, -18.0
O=C(O)C1CC1C=Cc1ccc(C(F)(F)F)cc1 + chlorine (ClCl) = O=C(O)C1CC1C=Cc1ccc(C(F)(F)F)cc1Cl + hydrogen chloride (Cl): chlorination of the aromatic ring, -27.5, -26.9